## Heats of reaction (computed, gas phase, 298.15 K, ±0.5 kcal/mol)

{"reaction": "NC(=O)C(Cl)CCO + water, O -> NC(=O)C(O)CCO + hydrogen chloride, Cl", "type": "exchange of chlorine for hydroxyl", "reaction_enthalpy_kcal_per_mol": 2.1, "gibbs_energy_of_reaction_kcal_per_mol": 2.3}
{"reaction": "NC(=O)C(Cl)CCO + chlorine, ClCl -> NC(=O)C(Cl)CC(O)Cl + hydrogen chloride, Cl", "type": "chlorination of a saturated carbon", "reaction_enthalpy_kcal_per_mol": -32.9, "gibbs_energy_of_reaction_kcal_per_mol": -32.4}
{"reaction": "NC(=O)C(Cl)CCO -> C=CC(Cl)C(N)=O + water, O", "type": "loss of water", "reaction_enthalpy_kcal_per_mol": 12.4, "gibbs_energy_of_reaction_kcal_per_mol": 0.4}
{"reaction": "NC(=O)C(Cl)CCO -> NC(=O)C=CCO + hydrogen chloride, Cl", "type": "loss of hydrogen chloride", "reaction_enthalpy_kcal_per_mol": 15.2, "gibbs_energy_of_reaction_kcal_per_mol": 3.9}